Tautomers (calculated, gas phase, 298.15 K, ±0.02 eV)

tautomer A: tautomer B | ΔH (A to B) (eV) | ΔG (A to B) (eV)
C=C(O)Oc1cc(CN)ccn1: CC(=O)Oc1cc(CN)ccn1 | -0.881 | -0.932
C=C(O)Oc1cc(CO)ccn1: CC(=O)Oc1cc(CO)ccn1 | -0.893 | -0.934